Bond strengths of Nc1nncc(F)n1 (computed, isolated molecules, 298.15 K, machine-learned potential, ±0.5 kcal/mol):

bond: radicals formed, bond dissociation enthalpy (kcal/mol)
- C-F: Nc1n[c]cnn1 + [F], 124.0
- C-N: [NH2] + Fc1cnn[c]n1, 113.9
- C-H: Nc1nn[c]c(F)n1 + [H], 111.3
- N-H: [NH]c1nncc(F)n1 + [H], 104.8